**Computed isomers (isolated molecules, 298.15 K)**

C18H19ClNO3P (±1.4 kJ/mol):

isomer: enthalpy above the lowest of these (kJ/mol)
CC(=O)O[C@@H](c1ccccc1)c1c(Cl)ccc(/C=N/O)c1P(C)C: 0
CC(=O)O[C@@H](c1ccccc1)c1c(Cl)ccc(/C=N\O)c1P(C)C: 5

C10H12N2 (±2 kJ/mol):

CC(C)c1nc2ccccc2[nH]1: 0
CCc1cccc(NCC#N)c1: 98
Cc1ccc(C2=NNCC2)cc1: 135
C=C(C)[C@@H]1N[C@H]1c1ccncc1: 219
C#CCc1ncccc1N(C)C: 289

C6H13N3O (±0.8 kJ/mol):

CN(C)[C@@H]1C(=O)N[C@H]1CN: 0
CN(C)[C@@H]1C(=O)N[C@@H]1CN: 1

C3H5FO4 (±1.5 kJ/mol):

O=C(OCO)[C@@H](O)F: 0
O=C(OCF)C(O)O: 15